# Calculated proton affinities (gas phase, 298.15 K, ±1.8 kJ/mol)

## Cc1ccc(S)[nH]1

{"ion_formed": "Cc1ccc([SH2+])[nH]1", "atom": "S", "proton_affinity_kj_per_mol": 789}

## Fc1ccc(S)[nH]1

{"ion_formed": "Fc1ccc([SH2+])[nH]1", "atom": "S", "proton_affinity_kj_per_mol": 763}

## Nc1ccc(Cl)[nH]1

{"ion_formed": "[NH3+]c1ccc(Cl)[nH]1", "atom": "N", "proton_affinity_kj_per_mol": 849}

## Nc1ccc(F)[nH]1

{"ion_formed": "[NH3+]c1ccc(F)[nH]1", "atom": "N", "proton_affinity_kj_per_mol": 849}

## OCc1ccc(O)[nH]1

{"ion_formed": "OCc1ccc([OH2+])[nH]1", "atom": "O", "proton_affinity_kj_per_mol": 734}

## Oc1ccc(F)[nH]1

{"ion_formed": "[OH2+]c1ccc(F)[nH]1", "atom": "O", "proton_affinity_kj_per_mol": 708}

## Oc1ccc(O)[nH]1

{"ion_formed": "Oc1ccc([OH2+])[nH]1", "atom": "O", "proton_affinity_kj_per_mol": 733}

## Oc1ccc(S)[nH]1

{"ion_formed": "Oc1ccc([SH2+])[nH]1", "atom": "S", "proton_affinity_kj_per_mol": 788}
{"ion_formed": "[OH2+]c1ccc(S)[nH]1", "atom": "O", "proton_affinity_kj_per_mol": 711}